Geometry (computed, gas phase, Å, at the energy minimum):

CC(=O)O[C@@H](CCl)CC1CC1, C8H13ClO2

24
CC(=O)O[C@@H](CCl)CC1CC1 C8H13ClO2
C -0.62 -3.65 -1.57
C -0.95 -2.19 -1.47
O -1.85 -1.64 -2.05
O -0.11 -1.57 -0.62
C -0.34 -0.16 -0.42
C -1.53 0.06 0.49
Cl -1.30 -0.67 2.11
C 0.97 0.41 0.09
C 0.93 1.91 0.23
C 0.48 2.54 1.52
C 1.93 2.59 1.11
H -1.28 -4.12 -2.28
H 0.42 -3.77 -1.87
H -0.73 -4.11 -0.59
H -0.60 0.28 -1.38
H -1.69 1.12 0.64
H -2.42 -0.39 0.07
H 1.21 -0.04 1.05
H 1.75 0.12 -0.62
H 0.66 2.45 -0.68
H 0.21 1.87 2.32
H -0.08 3.46 1.47
H 2.62 1.95 1.65
H 2.34 3.53 0.79

Rotational constants (GHz): 1.502, 0.548, 0.463

CN(C)[C@@]12CC[C@@H](S(=O)(=O)c3nnco3)CCC[C@H]1COCO2, C14H23N3O5S

46
CN(C)[C@@]12CC[C@@H](S(=O)(=O)c3nnco3)CCC[C@H]1COCO2 C14H23N3O5S
C 2.28 -2.24 -0.51
N 1.79 -1.09 0.22
C 2.45 -1.01 1.52
C 1.54 0.09 -0.60
C 0.31 -0.18 -1.49
C -0.95 -0.61 -0.73
C -2.03 0.47 -0.59
S -3.22 0.00 0.66
O -4.21 1.03 0.80
O -2.56 -0.51 1.82
C -4.03 -1.38 -0.11
N -4.04 -1.71 -1.35
N -4.87 -2.84 -1.44
C -5.27 -3.06 -0.24
O -4.78 -2.18 0.68
C -1.60 1.92 -0.30
C -0.90 2.21 1.03
C 0.34 1.38 1.32
C 1.38 1.40 0.18
C 2.72 2.00 0.62
O 3.60 2.08 -0.48
C 3.77 0.82 -1.06
O 2.57 0.31 -1.59
H 2.13 -3.13 0.11
H 3.35 -2.17 -0.75
H 1.74 -2.38 -1.44
H 2.04 -0.21 2.12
H 2.25 -1.94 2.04
H 3.54 -0.89 1.46
H 0.59 -0.96 -2.19
H 0.15 0.70 -2.10
H -0.66 -1.00 0.24
H -1.41 -1.44 -1.27
H -2.64 0.50 -1.50
H -5.92 -3.84 0.11
H -2.49 2.55 -0.36
H -0.96 2.22 -1.13
H -0.63 3.27 1.01
H -1.61 2.09 1.85
H 0.05 0.36 1.56
H 0.81 1.77 2.23
H 1.03 2.10 -0.59
H 3.18 1.42 1.42
H 2.56 3.01 0.97
H 4.18 0.13 -0.31
H 4.46 0.93 -1.89

Rotational constants (GHz): 0.515, 0.143, 0.129

CN(C)[C@@]12CC[C@H](S(=O)(=O)c3nnco3)CCC[C@@H]1COCO2, C14H23N3O5S

46
CN(C)[C@@]12CC[C@H](S(=O)(=O)c3nnco3)CCC[C@@H]1COCO2 C14H23N3O5S
C 0.91 -2.23 -2.85
N 1.19 -0.83 -2.54
C 2.61 -0.63 -2.35
C 0.31 -0.25 -1.51
C 0.36 -1.09 -0.23
C -0.58 -0.75 0.93
C 0.12 0.02 2.06
S -1.08 0.66 3.22
O -0.41 1.40 4.25
O -2.20 1.22 2.54
C -1.67 -0.84 3.99
N -1.12 -2.01 3.97
N -1.96 -2.82 4.75
C -2.91 -2.05 5.15
O -2.81 -0.78 4.71
C 1.06 1.16 1.67
C 0.44 2.35 0.94
C -0.26 2.03 -0.38
C 0.61 1.27 -1.40
C 0.35 1.86 -2.79
O -1.01 1.65 -3.14
C -1.28 0.28 -3.19
O -1.04 -0.37 -1.97
H 1.35 -2.93 -2.13
H 1.34 -2.45 -3.83
H -0.16 -2.39 -2.89
H 3.14 -1.14 -3.16
H 2.88 0.42 -2.41
H 3.00 -1.04 -1.41
H 0.10 -2.10 -0.55
H 1.40 -1.14 0.11
H -0.94 -1.68 1.36
H -1.45 -0.21 0.57
H 0.69 -0.69 2.67
H -3.75 -2.30 5.77
H 1.84 0.71 1.05
H 1.55 1.52 2.57
H 1.25 3.05 0.74
H -0.26 2.86 1.59
H -0.55 2.98 -0.83
H -1.20 1.51 -0.21
H 1.66 1.42 -1.14
H 1.01 1.42 -3.54
H 0.50 2.94 -2.77
H -0.68 -0.18 -3.98
H -2.34 0.17 -3.39

Rotational constants (GHz): 0.483, 0.141, 0.130

CN(C)[C@@]12CC[C@H](S(=O)(=O)c3nnco3)CCC[C@H]1COCO2, C14H23N3O5S

46
CN(C)[C@@]12CC[C@H](S(=O)(=O)c3nnco3)CCC[C@H]1COCO2 C14H23N3O5S
C -3.22 1.15 -0.98
N -2.03 1.82 -0.47
C -1.41 2.61 -1.51
C -1.16 0.94 0.31
C -0.80 -0.34 -0.45
C 0.16 -1.30 0.26
C 1.58 -1.29 -0.32
S 2.48 -2.70 0.33
O 3.81 -2.70 -0.19
O 2.25 -2.84 1.73
C 1.65 -4.05 -0.47
N 0.95 -4.03 -1.56
N 0.57 -5.36 -1.79
C 1.08 -6.03 -0.82
O 1.78 -5.28 0.06
C 2.45 -0.06 -0.05
C 1.96 1.21 -0.77
C 1.22 2.20 0.13
C 0.05 1.67 0.95
C -0.49 2.75 1.88
O -1.32 2.18 2.88
C -2.38 1.49 2.28
O -1.93 0.46 1.42
H -3.65 0.52 -0.21
H -3.96 1.91 -1.25
H -3.03 0.54 -1.87
H -0.79 2.02 -2.21
H -2.20 3.07 -2.10
H -0.81 3.41 -1.10
H -0.44 -0.09 -1.44
H -1.75 -0.87 -0.59
H -0.24 -2.31 0.16
H 0.20 -1.10 1.33
H 1.54 -1.49 -1.39
H 1.02 -7.09 -0.64
H 3.46 -0.29 -0.39
H 2.51 0.12 1.03
H 1.35 0.94 -1.63
H 2.83 1.73 -1.17
H 1.95 2.55 0.87
H 0.95 3.07 -0.45
H 0.46 0.91 1.62
H -1.04 3.51 1.32
H 0.34 3.23 2.41
H -3.01 2.18 1.73
H -2.93 0.99 3.08

Rotational constants (GHz): 0.450, 0.140, 0.130